Computed electron affinities of radicals (gas phase, 298.15 K, ±2 kJ/mol):

| radical | anion | electron affinity (kJ/mol) |
| --- | --- | --- |
| COC(=O)c1cccnc1C(=O)O[O] | COC(=O)c1cccnc1C(=O)O[O-] | 248 |
| COC(=O)c1cccnc1C([O])=O | COC(=O)c1cccnc1C(=O)[O-] | 370 |